Bond lengths and angles (calculated, isolated molecules, atoms numbered as in the SMILES, hydrogens last)

CC(=O)n1c(C=O)ccc1[C@@H](CCO)CC/C=N/O

bond	length (Å)
C1-C2	1.502
C2=O3	1.203
C2-N4	1.432
N4:C5	1.391
C5-C6	1.446
C6=O7	1.217
C5:C8	1.378
C8:C9	1.409
C9:C10	1.380
C10-C11	1.500
C11-C12	1.543
C12-C13	1.513
C13-O14	1.428
C11-C15	1.533
C15-C16	1.528
C16-C17	1.490
C17=N18	1.273
N18-O19	1.407
C10:N4	1.389

angle	value (degrees)
C1-C2-O3	122.7
C1-C2-N4	117.5
O3-C2-N4	119.6
C2-N4-C5	126.3
C2-N4-C10	124.1
C5-N4-C10	108.7
N4-C5-C6	125.2
N4-C5-C8	107.8
C6-C5-C8	125.5
C5-C6-O7	125.7
C5-C8-C9	107.8
C8-C9-C10	108.1
C9-C10-C11	128.3
C9-C10-N4	107.5

CC(=O)n1c(C=O)ccc1[C@@H](CCO)CC/C=N\O

bond	length (Å)
C1-C2	1.501
C2=O3	1.203
C2-N4	1.431
N4:C5	1.391
C5-C6	1.446
C6=O7	1.217
C5:C8	1.379
C8:C9	1.409
C9:C10	1.380
C10-C11	1.500
C11-C12	1.528
C12-C13	1.518
C13-O14	1.418
C11-C15	1.538
C15-C16	1.535
C16-C17	1.495
C17=N18	1.276
N18-O19	1.409
C10:N4	1.387

angle	value (degrees)
C1-C2-O3	122.8
C1-C2-N4	117.6
O3-C2-N4	119.4
C2-N4-C5	126.8
C2-N4-C10	124.1
C5-N4-C10	108.8
N4-C5-C6	125.4
N4-C5-C8	107.7
C6-C5-C8	125.4
C5-C6-O7	125.7
C5-C8-C9	107.8
C8-C9-C10	108.0
C9-C10-C11	128.4
C9-C10-N4	107.7

CC(=O)n1c(CF)nc(NN)c1F

bond	length (Å)
C1-C2	1.499
C2=O3	1.202
C2-N4	1.422
N4:C5	1.388
C5-C6	1.486
C6-F7	1.388
C5:N8	1.307
N8:C9	1.377
C9-N10	1.393
N10-N11	1.423
C9:C12	1.354
C12-F13	1.328
C12:N4	1.392

angle	value (degrees)
C1-C2-O3	123.7
C1-C2-N4	116.7
O3-C2-N4	119.7
C2-N4-C5	126.3
C2-N4-C12	129.5
C5-N4-C12	104.2
N4-C5-C6	125.4
N4-C5-N8	111.7
C6-C5-N8	122.8
C5-C6-F7	110.0
C5-N8-C9	107.1
N8-C9-N10	121.6
N8-C9-C12	108.6
N10-C9-C12	129.7